Calculated geometry (gas phase, Å, at the energy minimum)

44
C18H21NO2S2
H 1.881 4.537 -1.053
H 2.477 2.452 -0.028
H 1.812 3.566 2.069
S 1.157 0.298 -2.341
H -0.078 1.328 2.298
C -0.861 -4.804 0.093
C 1.226 0.235 -0.537
C -1.205 -3.431 0.131
C -0.526 -5.471 1.244
H 0.716 -0.691 -0.269
H 2.266 0.152 -0.217
H 2.263 1.732 -3.784
C -1.879 -1.388 -0.989
H 2.962 1.885 -2.185
O -3.142 1.320 -0.671
H -2.153 -0.840 -1.879
S -2.129 1.020 0.288
H -0.868 -5.318 -0.859
C -1.197 -2.755 1.378
H -1.520 -0.841 2.356
C 1.427 2.756 -0.007
C 1.052 3.099 1.448
C 2.017 1.852 -2.729
C 0.759 1.600 1.666
H -0.851 -2.946 3.499
H -0.265 -6.519 1.205
N -0.773 1.706 -0.325
C -0.522 -4.797 2.485
C 1.147 3.732 -1.129
H 0.170 4.188 -0.968
H 0.180 2.920 -2.899
C -0.851 -3.468 2.551
H 1.655 1.062 1.978
C -1.559 -2.717 -1.044
H -0.835 1.674 -1.338
C 0.597 1.448 0.133
H -1.575 -3.242 -1.990
H 1.590 3.884 -3.232
H -0.258 -5.336 3.384
C -1.525 -1.377 1.416
H 0.133 3.681 1.487
O -2.262 1.407 1.654
C -1.847 -0.719 0.259
C 1.193 3.130 -2.549
SMILES: O=S(=O)(N[C@]12CC[C@@H]1CCCSC2)c1ccc2ccccc2c1

39
C12H22N2O2S
H 3.239 -1.968 -1.156
C 2.777 0.309 1.292
H -3.904 -1.407 0.442
H 3.558 -2.738 1.097
H -0.758 -0.404 1.329
C 2.342 -0.307 -0.039
H -1.532 2.888 -2.207
C -1.807 1.899 -1.849
C 4.036 -1.782 0.897
S 0.849 -1.267 0.116
H -2.733 1.591 -2.332
H -2.862 1.829 1.558
H -1.939 -1.741 -0.748
C -0.726 0.792 -1.910
C -4.053 0.624 0.270
H 4.514 -0.305 2.450
O 0.964 -2.103 1.275
H -4.521 0.696 -0.723
H -1.057 2.309 0.126
C -1.251 0.283 -0.556
H 4.272 -0.568 -0.888
H -3.633 2.744 0.268
H 3.374 1.193 1.062
H -2.882 -0.574 -1.682
H 0.268 1.224 -1.805
N -0.293 -0.138 0.467
H 2.108 0.434 -0.802
H 1.931 0.637 1.894
N -3.285 -0.611 0.403
O 0.579 -1.840 -1.169
C 3.641 -0.761 1.987
C 3.517 -1.208 -0.429
C -1.843 1.694 -0.316
H -4.850 0.632 1.012
H 3.072 -1.254 2.771
H -0.730 0.086 -2.737
H 5.111 -1.951 0.858
C -2.371 -0.743 -0.723
C -3.122 1.806 0.497
SMILES: O=S(=O)(N[C@]12CC[C@H]1CCNC2)C1CCCC1

39
C12H22N2O2S
H 2.970 1.565 3.541
O 1.137 1.048 -1.872
H 0.438 -1.551 -0.249
H 1.324 -0.017 2.092
H 1.897 3.608 -0.028
C 2.820 1.554 2.463
H -2.993 -2.915 0.694
H -0.011 -1.166 -2.937
H -2.655 -3.465 -1.641
H 3.573 0.903 2.017
C -0.886 -1.470 -2.363
C 2.892 2.938 1.825
C -2.337 -1.132 -0.372
H -1.457 -4.373 -0.710
O 2.511 -0.360 -0.354
N -0.632 -2.794 -1.773
C -2.107 -2.508 0.203
H -2.544 0.899 -1.867
N 0.061 -0.607 -0.286
C 2.296 2.709 0.434
H 3.064 2.312 -0.230
H 3.901 3.345 1.781
H -1.769 -1.453 -3.016
H -1.894 0.430 1.110
C -2.521 0.272 0.235
H 0.678 1.485 2.741
C -1.130 -0.588 -1.155
C -1.752 -3.371 -1.019
C 1.196 1.644 0.656
C 1.426 1.066 2.067
H 0.197 2.062 0.547
H -1.289 -2.510 0.925
H -3.536 0.607 0.436
C -1.822 0.789 -1.059
H -3.131 -1.229 -1.121
H -1.198 1.676 -1.023
S 1.322 0.400 -0.606
H -0.313 -3.442 -2.476
H 2.273 3.638 2.390
SMILES: O=S(=O)(N[C@]12CC[C@@H]1CCNC2)C1CCCC1

26
C9H11NO2S3
H -2.182 -2.588 0.736
S 1.796 1.255 -1.445
H -1.610 2.761 0.320
H -0.145 -0.284 -1.485
C -0.090 -1.919 0.711
C -1.197 -2.611 0.300
H -1.977 1.423 -1.698
C 1.588 1.551 0.357
C 1.072 -2.199 -0.060
O -1.219 -1.101 2.881
C 0.047 0.755 -1.233
S -0.134 -0.761 2.021
C 0.085 1.310 0.241
O 1.203 -0.639 2.497
H 1.857 2.552 0.688
C 0.806 -3.098 -1.051
H 1.488 -3.496 -1.783
C -0.969 1.833 -1.624
S -0.831 -3.601 -1.036
H 2.112 0.807 0.947
H -1.583 0.750 1.353
H 2.036 -1.751 0.120
H -0.747 2.404 -2.522
N -0.574 0.679 1.363
C -0.722 2.536 -0.267
H -0.108 3.430 -0.332
SMILES: O=S(=O)(N[C@]12CC[C@H]1SC2)c1ccsc1

36
C11H16N4O3S2
H 1.967 -0.444 1.852
H -2.303 0.921 3.579
C 0.816 -1.829 0.630
H -0.455 -0.347 2.580
C -2.393 -1.666 1.409
S 0.409 0.854 -2.979
C -0.244 -0.949 -0.065
O 2.687 1.496 -4.263
C 1.964 1.714 -3.183
O -0.485 1.551 -3.833
C -1.498 -0.639 0.727
N 2.467 2.590 -2.374
N 3.636 2.972 -3.008
C 0.456 0.428 -0.269
C -1.076 0.235 1.892
H 1.087 -2.652 -0.031
H 2.977 -1.480 0.848
H -0.492 2.018 -1.329
O 0.720 -0.521 -3.139
N -0.017 1.139 -1.473
C 1.954 0.129 -0.218
C 2.039 -0.928 0.877
H 0.445 -2.270 1.554
H -2.933 1.304 1.976
H -3.082 -2.150 0.720
H 2.265 -0.308 -1.170
H -2.133 -0.013 0.088
N 3.805 2.376 -4.087
C -2.402 0.552 2.560
C -3.131 -0.821 2.490
H -1.793 -2.446 1.879
H -0.483 -1.345 -1.050
S -0.041 1.514 1.145
H 2.547 1.021 -0.028
H -3.100 -1.323 3.455
H -4.180 -0.683 2.237
SMILES: O=S(=O)(N[C@]12CCC[C@H]1[C@H]1CCC[C@@H]1S2)c1nnno1